## Computed enthalpies of isomers (gas phase, 298.15 K)

### C18H33P (±0.013 eV)

isomer: ΔH relative to the lowest isomer listed (eV)
CP(C)/C(=C/[C@@H]1C[C@@H](C(C)(C)C)C1)C1CCCCC1: 0.050
CP(C)/C(=C/[C@@H]1C[C@H](C(C)(C)C)C1)C1CCCCC1: 0.022
CP(C)/C(=C\[C@@H]1C[C@@H](C(C)(C)C)C1)C1CCCCC1: 0.091
CP(C)/C(=C\[C@@H]1C[C@H](C(C)(C)C)C1)C1CCCCC1: 0.000

### C10H9N5O3S (±0.04 eV)

Cc1cc([N+](=O)[O-])cc(Sc2nc[nH]n2)c1C(N)=O: 3.057
NS(=O)(=O)c1ccc(C(=O)Nc2cccnc2)nn1: 1.690
N#C[C@H](CCO)[C@](C=O)(c1csnn1)c1ncon1: 3.611
COC(=O)N(C(=O)Nc1ncsn1)c1ccccn1: 0.000

### C8H6Cl2F3NOS (±0.011 eV)

CS[C@]1(Cl)[C@H](Cl)c2ocnc2[C@@H]1C(F)(F)F: 0.000
CS[C@]1(Cl)[C@@H](Cl)c2ocnc2[C@H]1C(F)(F)F: 0.042
CS[C@]1(Cl)[C@H](C(F)(F)F)c2ncoc2[C@H]1Cl: 0.054
CS[C@@]1(Cl)[C@H](C(F)(F)F)c2ncoc2[C@H]1Cl: 0.024

### C4H10N2 (±0.007 eV)

C[C@H]1N[C@@H]1CN: 0.000
C[C@H]1N[C@H]1CN: 0.041

### C11H13N3O2 (±0.011 eV)

COc1cc(/C=C(\C#N)[C@H]2CCNC2)no1: 0.000
COc1cc(/C=C(/C#N)[C@H]2CCNC2)no1: 0.116

### C17H14FNO (±0.013 eV)

C[C@H](/C=N\O)c1cccc2c1c(F)cc1ccccc12: 0.000
C[C@H](/C=N/O)c1cccc2c1c(F)cc1ccccc12: 0.006

### C16H21ClN2O (±0.013 eV)

Clc1ccncc1C[C@H]1C[C@H]2CC[C@H]3NCOC[C@@H]3[C@@H]12: 0.000
Clc1ccncc1C[C@H]1C[C@H]2CC[C@@H]3NCOC[C@@H]3[C@H]12: 0.543
Clc1ccncc1C[C@H]1C[C@H]2CC[C@H]3NCOC[C@@H]3[C@H]12: 0.468
Clc1ccncc1C[C@H]1C[C@H]2CC[C@@H]3NCOC[C@@H]3[C@@H]12: 0.240

### C13H16FNO (±0.03 eV)

C=C[C@H](CN)OC/C=C/c1ccc(F)cc1: 2.263
C=CO[C@H](/C=C/c1ccc(F)cc1)N(C)C: 2.423
CC(=O)N[C@H]1CC[C@H](c2ccc(F)cc2)C1: 0.000
C=C[C@H](CF)OC/C=C/c1ccc(N)cc1: 2.116
C=C[C@H](OC/C=C/CN)c1ccc(F)cc1: 2.410
C=CO[C@H](/C=C/N(C)C)c1ccc(F)cc1: 2.471